## Geometry and vibrations of O=[N+]([O-])c1ccc(CCBr)cc1, C8H8BrNO2 (calculated, gas phase, Å, at the energy minimum)

20
O=[N+]([O-])c1ccc(CCBr)cc1 C8H8BrNO2
O 1.871 1.622 3.491
N 0.705 1.368 3.229
O -0.247 1.635 3.948
C 0.426 0.693 1.955
C -0.888 0.395 1.630
C -1.140 -0.246 0.425
C -0.098 -0.588 -0.438
C -0.388 -1.240 -1.763
C -0.609 -0.173 -2.822
Br -0.989 -0.977 -4.550
C 1.212 -0.270 -0.077
C 1.486 0.372 1.123
H -1.680 0.659 2.312
H -2.159 -0.493 0.157
H 0.444 -1.877 -2.062
H -1.276 -1.867 -1.692
H -1.462 0.457 -2.588
H 0.272 0.446 -2.962
H 2.027 -0.535 -0.737
H 2.492 0.621 1.419

Harmonic vibrations (cm^-1): 30, 47, 55, 72, 149, 179, 226, 321, 359, 394, 418, 503, 529, 626, 641, 676, 718, 763, 770, 822, 853, 870, 881, 982, 985, 997, 1036, 1060, 1110, 1134, 1143, 1197, 1228, 1246, 1297, 1336, 1348, 1351, 1387, 1448, 1486, 1502, 1535, 1586, 1650, 1656, 3062, 3098, 3113, 3166, 3184, 3185, 3235, 3235
Zero-point energy: 94.2 kcal/mol
Entropy at 298.15 K (vibrations below 60 cm^-1 counted as 60): 451.9 J/(mol K)
Rotational constants (GHz): 3.058, 0.191, 0.185